# Acidities (calculated, gas phase, 298.15 K, machine-learned potential, ±0.5 kcal/mol)

## COC1CCCC(C(=O)O)C1

| ion formed | atom | deprotonation enthalpy (kcal/mol) |
| --- | --- | --- |
| COC1CCCC(C(=O)[O-])C1 | O | 342.5 |
| COC1CCC[C-](C(=O)O)C1 | C | 365.0 |

## COC1CCCC(C(=O)OO)C1

| ion formed | atom | deprotonation enthalpy (kcal/mol) |
| --- | --- | --- |
| COC1CCC[C-](C(=O)OO)C1 | C | 356.6 |
| COC1CCCC(C(=O)O[O-])C1 | O | 357.7 |